## Bond strengths (calculated, isolated molecules, 298.15 K, from a machine-learned potential, ±2 kJ/mol)

### CCCC(=O)CCC

| bond | radicals formed | bond dissociation enthalpy (kJ/mol) |
| --- | --- | --- |
| C-C | ethyl radical, [CH2]C + [CH2]C(=O)CCC | 349.7 |
| C-C | [CH2]CC + CCC[C]=O | 350.7 |
| C-C | methyl radical, [CH3] + [CH2]CC(=O)CCC | 374.6 |
| C-H | CC[CH]C(=O)CCC + hydrogen atom, [H] | 385.5 |
| C-H | C[CH]CC(=O)CCC + hydrogen atom, [H] | 412.3 |
| C-H | [CH2]CCC(=O)CCC + hydrogen atom, [H] | 424.7 |

### CC(=O)OCC(=O)C=CCS

| bond | radicals formed | bond dissociation enthalpy (kJ/mol) |
| --- | --- | --- |
| C-S | [CH2]C=CC(=O)COC(C)=O + sulfanyl radical, [SH] | 241.7 |
| C-H | CC(=O)OCC(=O)C=C[CH]S + hydrogen atom, [H] | 331.8 |
| C-C | [CH2]OC(C)=O + O=[C]C=CCS | 340.1 |
| C-O | CC([O])=O + [CH2]C(=O)C=CCS | 341.1 |
| S-H | CC(=O)OCC(=O)C=CC[S] + hydrogen atom, [H] | 368.3 |
| C-H | CC(=O)O[CH]C(=O)C=CCS + hydrogen atom, [H] | 377.2 |
| C-C | [CH]=CC(=O)COC(C)=O + [CH2]S | 397.1 |
| C-C | methyl radical, [CH3] + O=[C]OCC(=O)C=CCS | 402.6 |
| C-C | CC(=O)OC[C]=O + [CH]=CCS | 406.5 |
| C-H | [CH2]C(=O)OCC(=O)C=CCS + hydrogen atom, [H] | 413.5 |
| C-O | acetyl radical, C[C]=O + [O]CC(=O)C=CCS | 415.9 |
| C-H | CC(=O)OCC(=O)C=[C]CS + hydrogen atom, [H] | 451.6 |
| C-H | CC(=O)OCC(=O)[C]=CCS + hydrogen atom, [H] | 456.0 |